Conformers, calculated (gas phase, atoms numbered as in the SMILES, hydrogens last, machine-learned potential, ±0.4 kJ/mol)

**CC(=O)C[C@@H](Cl)CCO**

| conformer | shape | ΔE (kJ/mol) |
| --- | --- | --- |
| 1 | C1-C2-C4-C5 109°; C2-C4-C5-Cl6 -67°; C4-C5-C7-C8 63°; C5-C7-C8-O9 -64°; C7-C8-O9-H20 -33°; hydrogen bond O9-H···O3 1.97 Å | 0.0 |
| 2 | C1-C2-C4-C5 180°; C2-C4-C5-Cl6 166°; C4-C5-C7-C8 168°; C5-C7-C8-O9 -58°; C7-C8-O9-H20 -55° | 3.9 |
| 3 | C1-C2-C4-C5 -122°; C2-C4-C5-Cl6 64°; C4-C5-C7-C8 176°; C5-C7-C8-O9 -61°; C7-C8-O9-H20 170° | 5.0 |
| 4 | C1-C2-C4-C5 -135°; C2-C4-C5-Cl6 67°; C4-C5-C7-C8 -176°; C5-C7-C8-O9 -55°; C7-C8-O9-H20 84° | 5.1 |
| 5 | C1-C2-C4-C5 172°; C2-C4-C5-Cl6 165°; C4-C5-C7-C8 176°; C5-C7-C8-O9 83°; C7-C8-O9-H20 -57° | 5.9 |

**C#CC[C@@H](C/C=N\O)c1nnn[nH]1**

| conformer | shape | ΔE (kJ/mol) |
| --- | --- | --- |
| 1 | C2-C3-C4-C5 53°; C3-C4-C5-C6 53°; C4-C5-C6-N7 112°; C6-N7-O8-H21 177°; C3-C4-C9-N10 53°; hydrogen bond N13-H···O8 1.89 Å | 0.0 |
| 2 | C2-C3-C4-C5 170°; C3-C4-C5-C6 61°; C4-C5-C6-N7 -98°; C6-N7-O8-H21 -177°; C3-C4-C9-N10 -135° | 3.4 |
| 3 | C2-C3-C4-C5 172°; C3-C4-C5-C6 -170°; C4-C5-C6-N7 77°; C6-N7-O8-H21 178°; C3-C4-C9-N10 -120° | 4.3 |

**NCc1cc([N+](=O)[O-])[nH]n1**

| conformer | shape | ΔE (kJ/mol) |
| --- | --- | --- |
| 1 | H11-N1-C2-C3 173°; N1-C2-C3-C4 -38°; C4-C5-N6-O7 0° | 0.0 |
| 2 | H11-N1-C2-C3 60°; N1-C2-C3-C4 -145°; C4-C5-N6-O7 -1° | 2.3 |

**CCc1cc2cnccc2nc1C**

| conformer | shape | ΔE (kJ/mol) |
| --- | --- | --- |
| 1 | C1-C2-C3-C4 0° | 0.0 |
| 2 | C1-C2-C3-C4 92° | 0.7 |

**C[Si](C)(C)[C@@](N)(O)CC(F)F**

| conformer | shape | ΔE (kJ/mol) |
| --- | --- | --- |
| 1 | C1-Si2-C5-N6 -58°; Si2-C5-N6-H21 59°; Si2-C5-O7-H23 -62°; Si2-C5-C8-C9 -169°; C5-C8-C9-F10 -67° | 0.0 |
| 2 | C1-Si2-C5-N6 77°; Si2-C5-N6-H21 177°; Si2-C5-O7-H23 -52°; Si2-C5-C8-C9 -66°; C5-C8-C9-F10 75° | 1.3 |
| 3 | C1-Si2-C5-N6 -41°; Si2-C5-N6-H21 -87°; Si2-C5-O7-H23 -153°; Si2-C5-C8-C9 -62°; C5-C8-C9-F10 -163° | 3.5 |
| 4 | C1-Si2-C5-N6 -71°; Si2-C5-N6-H21 55°; Si2-C5-O7-H23 170°; Si2-C5-C8-C9 62°; C5-C8-C9-F10 -83° | 3.9 |
| 5 | C1-Si2-C5-N6 -59°; Si2-C5-N6-H21 -60°; Si2-C5-O7-H23 175°; Si2-C5-C8-C9 176°; C5-C8-C9-F10 180° | 4.3 |

**C#C[C@@H](CCN)C(=O)O**

| conformer | shape | ΔE (kJ/mol) |
| --- | --- | --- |
| 1 | C2-C3-C4-C5 36°; C3-C4-C5-N6 65°; C4-C5-N6-H16 83°; C2-C3-C7-O8 109°; C3-C7-O9-H18 -6°; hydrogen bond O9-H···N6 1.73 Å | 0.0 |
| 2 | C2-C3-C4-C5 -170°; C3-C4-C5-N6 60°; C4-C5-N6-H16 -171°; C2-C3-C7-O8 -106°; C3-C7-O9-H18 -178° | 3.9 |
| 3 | C2-C3-C4-C5 54°; C3-C4-C5-N6 54°; C4-C5-N6-H16 67°; C2-C3-C7-O8 -170°; C3-C7-O9-H18 178° | 5.0 |
| 4 | C2-C3-C4-C5 -66°; C3-C4-C5-N6 -63°; C4-C5-N6-H16 -74°; C2-C3-C7-O8 -20°; C3-C7-O9-H18 178° | 6.5 |
| 5 | C2-C3-C4-C5 179°; C3-C4-C5-N6 58°; C4-C5-N6-H16 -82°; C2-C3-C7-O8 -47°; C3-C7-O9-H18 178° | 8.9 |